A relaxed molecule, calculated positions (Å). Atoms in the order of the SMILES, hydrogens last

O=C(O)CC(=O)O/N=C/[N+](=O)[O-]

16
O=C(O)CC(=O)O/N=C/[N+](=O)[O-]
O -0.338 0.841 1.932
C 0.534 1.266 1.226
O 1.816 1.377 1.600
C 0.341 1.780 -0.178
C -1.046 1.500 -0.688
O -1.874 2.316 -0.934
O -1.388 0.173 -0.909
N -0.355 -0.701 -0.624
C -0.757 -1.894 -0.727
N 0.228 -2.944 -0.469
O 1.357 -2.632 -0.151
O -0.206 -4.080 -0.606
H 1.871 1.047 2.507
H 0.467 2.860 -0.177
H 1.099 1.339 -0.821
H -1.746 -2.247 -0.982

Double bonds: O1=C2, C5=O6, N8=C9, N10=O11